## Binding of pairs of molecules, computed (gas phase, best geometry found, against the relaxed molecules far apart, machine-learned potential, ±0.4 kJ/mol)

| pair | energy gained on contact (kJ/mol) |
| --- | --- |
| N (ammonia) with CCl (chloromethane) | 13.6 |
| O=C(CO)C[SiH3] with C1CCOC1 (tetrahydrofuran) | 28.0 |